**Enthalpies of isomers (calculated, gas phase, 298.15 K)**

C14H18O2 (±0.011 eV):

isomer,relative enthalpy (eV)
CC(C)(C)C(=O)/C=C/[C@@H](O)c1ccccc1,0.000
CC(C)(C)C(=O)/C=C\[C@@H](O)c1ccccc1,0.013

C13H14ClF3 (±0.03 eV):

isomer,relative enthalpy (eV)
FC(F)(F)[C@H]1CC[C@H](c2ccc(Cl)cc2)CC1,0.000
FC(F)(F)c1ccc([C@@H]2CC[C@H](CCl)C2)cc1,0.371
FC(F)(F)c1ccc([C@@H](Cl)CC2CCC2)cc1,1.183

C9H11NO3 (±0.01 eV):

isomer,relative enthalpy (eV)
C#CC[C@@H]1C(=O)NC(=O)[C@H]1COC,0.000
C#CC[C@@H]1C(=O)NC(=O)[C@@H]1COC,0.036

C16H25N3S (±0.013 eV):

isomer,relative enthalpy (eV)
c1cc2c([nH]1)CC[C@@H](/N=N/[C@H]1CCCCCCS1)CC2,0.000
c1cc2c([nH]1)CC[C@@H](/N=N/[C@@H]1CCCCCCS1)CC2,0.014

C5H4F3N3O (±0.02 eV):

isomer,relative enthalpy (eV)
NC(=O)c1nc(C(F)(F)F)c[nH]1,0.000
NC(=O)c1c[nH]c(C(F)(F)F)n1,0.198
NC(=O)c1cc(C(F)(F)F)[nH]n1,0.769
COc1ncnc(C(F)(F)F)n1,1.231
COc1cnnc(C(F)(F)F)n1,2.426
O/N=C/c1n[nH]cc1C(F)(F)F,2.973

C11H11NO4S (±0.012 eV):

isomer,relative enthalpy (eV)
C[S@@](=O)/C=C/C(=O)Cc1ccc([N+](=O)[O-])cc1,0.000
C[S@@](=O)/C=C\C(=O)Cc1ccc([N+](=O)[O-])cc1,0.114

C16H16N2O3 (±0.04 eV):

isomer,relative enthalpy (eV)
O=C(O)N(C(=O)C1CCCC1)c1nccc2ccccc12,0.000
O=C(O)c1cc(C(=O)N2CCCCC2)cc2ncccc12,0.250
COC(=O)c1cccc([C@@H](O)N2CCc3ccccc32)n1,1.305

C9H12BrClN2O2S (±0.011 eV):

isomer,relative enthalpy (eV)
CC(C)(C)[C@@H](O)c1nc(/C(Cl)=N/O)sc1Br,0.000
CC(C)(C)[C@@H](O)c1nc(/C(Cl)=N\O)sc1Br,0.103